Conformers of C(=N/c1cnc2c(n1)CCC2)/[C@@H]1CCCc2cnncc21 (computed, gas phase, atoms numbered as in the SMILES, hydrogens last, from a machine-learned potential, ±0.1 kcal/mol):

| conformer | shape | ΔE (kcal/mol) |
| --- | --- | --- |
| 1 | C1-N2-C3-C4 -103°; N2-C1-C12-C13 107° | 0.00 |
| 2 | C1-N2-C3-C4 131°; N2-C1-C12-C13 -120° | 0.24 |
| 3 | C1-N2-C3-C4 128°; N2-C1-C12-C13 -118° | 0.92 |
| 4 | C1-N2-C3-C4 117°; N2-C1-C12-C13 121° | 1.16 |